## Calculated bond lengths and angles (gas phase, atoms numbered as in the SMILES, hydrogens last)

### COC(=O)[C@H]1NC(=O)[C@@H]1[S@@](C)=O

bond	length (Å)
C1-O2	1.435
O2-C3	1.331
C3=O4	1.203
C3-C5	1.511
C5-N6	1.456
N6-C7	1.368
C7=O8	1.199
C7-C9	1.545
C9-S10	1.805
S10-C11	1.793
S10=O12	1.478
C9-C5	1.552

angle	value (degrees)
C1-O2-C3	114.7
O2-C3-O4	125.2
O2-C3-C5	110.4
O4-C3-C5	124.3
C3-C5-N6	114.0
C3-C5-C9	113.7
N6-C5-C9	87.6
C5-N6-C7	95.7
N6-C7-O8	133.8
N6-C7-C9	91.2
O8-C7-C9	135.0
C7-C9-S10	114.4
C7-C9-C5	85.1
S10-C9-C5	113.8

### O=S(=O)(c1ccc(F)cc1)[C@H]1CCC[C@H]2CSCO[C@H]21

bond	length (Å)
O1=S2	1.436
S2=O3	1.436
S2-C4	1.762
C4:C5	1.391
C5:C6	1.389
C6:C7	1.384
C7-F8	1.339
C7:C9	1.385
C9:C10	1.387
S2-C11	1.796
C11-C12	1.524
C12-C13	1.527
C13-C14	1.525
C14-C15	1.526
C15-C16	1.528
C16-S17	1.811
S17-C18	1.806
C18-O19	1.405
O19-C20	1.422
C10:C4	1.391
C20-C11	1.518
C20-C15	1.533

angle	value (degrees)
O1-S2-O3	120.6
O1-S2-C4	107.0
O1-S2-C11	105.6
O3-S2-C4	108.0
O3-S2-C11	107.2
C4-S2-C11	107.9
S2-C4-C5	119.2
S2-C4-C10	119.6
C5-C4-C10	121.2
C4-C5-C6	119.6
C5-C6-C7	118.3
C6-C7-F8	118.6
C6-C7-C9	122.9
F8-C7-C9	118.5

### O=S(=O)(c1ccc(F)cc1)[C@H]1CCC[C@H]2CSCO[C@@H]21

bond	length (Å)
O1=S2	1.437
S2=O3	1.436
S2-C4	1.761
C4:C5	1.390
C5:C6	1.387
C6:C7	1.385
C7-F8	1.339
C7:C9	1.384
C9:C10	1.389
S2-C11	1.804
C11-C12	1.531
C12-C13	1.524
C13-C14	1.522
C14-C15	1.525
C15-C16	1.525
C16-S17	1.808
S17-C18	1.805
C18-O19	1.404
O19-C20	1.419
C10:C4	1.390
C20-C11	1.519
C20-C15	1.530

angle	value (degrees)
O1-S2-O3	120.5
O1-S2-C4	108.1
O1-S2-C11	107.5
O3-S2-C4	106.9
O3-S2-C11	106.1
C4-S2-C11	107.1
S2-C4-C5	119.6
S2-C4-C10	119.0
C5-C4-C10	121.4
C4-C5-C6	119.5
C5-C6-C7	118.4
C6-C7-F8	118.5
C6-C7-C9	122.9
F8-C7-C9	118.6